**Bond dissociation enthalpies (calculated, gas phase, 298.15 K, some bonds left out, machine-learned potential, ±2 kJ/mol)**

**COC(CCl)OC**

bond	radicals formed	bond dissociation enthalpy (kJ/mol)
C-H	COC([CH]Cl)OC + hydrogen atom, [H]	410
C-H	[CH2]OC(CCl)OC + hydrogen atom, [H]	405
C-H	CO[C](CCl)OC + hydrogen atom, [H]	391
C-C	CO[CH]OC + [CH2]Cl	361
C-O	methoxy radical, C[O] + CO[CH]CCl	358
C-Cl	[CH2]C(OC)OC + chlorine atom, [Cl]	353
C-O	methyl radical, [CH3] + COC([O])CCl	353

**Cc1cc(CO)nc(-c2ccccc2)n1**

bond	radicals formed	bond dissociation enthalpy (kJ/mol)
C-C	Cc1cc(CO)n[c]n1 + phenyl radical, [c]1ccccc1	492
C-H	Cc1[c]c(CO)nc(-c2ccccc2)n1 + hydrogen atom, [H]	479
C-H	Cc1cc(CO)nc(-c2[c]cccc2)n1 + hydrogen atom, [H]	474
C-H	Cc1cc(CO)nc(-c2cc[c]cc2)n1 + hydrogen atom, [H]	472
C-H	Cc1cc(CO)nc(-c2c[c]ccc2)n1 + hydrogen atom, [H]	471
O-H	Cc1cc(C[O])nc(-c2ccccc2)n1 + hydrogen atom, [H]	446
C-C	methyl radical, [CH3] + OCc1c[c]nc(-c2ccccc2)n1	421
C-C	Cc1c[c]nc(-c2ccccc2)n1 + [CH2]O	406
C-H	[CH2]c1cc(CO)nc(-c2ccccc2)n1 + hydrogen atom, [H]	387
C-H	Cc1cc([CH]O)nc(-c2ccccc2)n1 + hydrogen atom, [H]	333

**CC(=O)C(N)C(=O)NCO**

bond	radicals formed	bond dissociation enthalpy (kJ/mol)
N-H	CC(=O)C(N)C(=O)[N]CO + hydrogen atom, [H]	473
O-H	CC(=O)C(N)C(=O)NC[O] + hydrogen atom, [H]	449
C-N	CC(=O)C(N)[C]=O + [NH]CO	430
N-H	CC(=O)C([NH])C(=O)NCO + hydrogen atom, [H]	428
C-N	CC(=O)C(N)C([NH])=O + [CH2]O	422
C-H	[CH2]C(=O)C(N)C(=O)NCO + hydrogen atom, [H]	400
C-O	[CH2]NC(=O)C(N)C(C)=O + hydroxyl radical, [OH]	384
C-H	CC(=O)C(N)C(=O)N[CH]O + hydrogen atom, [H]	384
C-C	methyl radical, [CH3] + NC([C]=O)C(=O)NCO	371
C-N	CC(=O)[CH]C(=O)NCO + amino radical, [NH2]	334
C-H	CC(=O)[C](N)C(=O)NCO + hydrogen atom, [H]	329
C-C	acetyl radical, C[C]=O + N[CH]C(=O)NCO	298

**CC1CCC(C(F)(F)F)C1**

bond	radicals formed	bond dissociation enthalpy (kJ/mol)
C-F	CC1CCC([C](F)F)C1 + fluorine atom, [F]	536
C-H	[CH2]C1CCC(C(F)(F)F)C1 + hydrogen atom, [H]	425
C-C	CC1C[CH]CC1 + F[C](F)F	414
C-H	CC1[CH]C(C(F)(F)F)CC1 + hydrogen atom, [H]	410
C-H	CC1CC[C](C(F)(F)F)C1 + hydrogen atom, [H]	409
C-H	CC1C[CH]C(C(F)(F)F)C1 + hydrogen atom, [H]	408
C-H	CC1[CH]CC(C(F)(F)F)C1 + hydrogen atom, [H]	408
C-H	C[C]1CCC(C(F)(F)F)C1 + hydrogen atom, [H]	400
C-C	methyl radical, [CH3] + FC(F)(F)C1C[CH]CC1	365

**C=CC1(SC)CCCCCCC1**

bond	radicals formed	bond dissociation enthalpy (kJ/mol)
C-H	[CH]=CC1(SC)CCCCCCC1 + hydrogen atom, [H]	464
C-H	C=[C]C1(SC)CCCCCCC1 + hydrogen atom, [H]	447
C-H	C=CC1(SC)CCC[CH]CCC1 + hydrogen atom, [H]	402
C-H	C=CC1(SC)[CH]CCCCCC1 + hydrogen atom, [H]	397
C-H	C=CC1(SC)CC[CH]CCCC1 + hydrogen atom, [H]	395
C-H	[CH2]SC1(C=C)CCCCCCC1 + hydrogen atom, [H]	394
C-H	C=CC1(SC)C[CH]CCCCC1 + hydrogen atom, [H]	394
C-C	vinyl radical, [CH]=C + CS[C]1CCCCCCC1	380
C-S	C=CC1([S])CCCCCCC1 + methyl radical, [CH3]	310
C-S	C=C[C]1CCCCCCC1 + C[S]	225

**CCC1C=CCC1**

bond	radicals formed	bond dissociation enthalpy (kJ/mol)
C-H	CCC1[C]=CCC1 + hydrogen atom, [H]	475
C-H	CCC1C=[C]CC1 + hydrogen atom, [H]	475
C-H	[CH2]CC1C=CCC1 + hydrogen atom, [H]	424
C-H	C[CH]C1C=CCC1 + hydrogen atom, [H]	414
C-H	CCC1[CH]CC=C1 + hydrogen atom, [H]	407
C-C	methyl radical, [CH3] + [CH2]C1C=CCC1	375
C-H	CCC1C=C[CH]C1 + hydrogen atom, [H]	353
C-H	CC[C]1C=CCC1 + hydrogen atom, [H]	345
C-C	ethyl radical, [CH2]C + [CH]1C=CCC1	305

**O=Cc1ccc2ccc(CO)cc2n1**

bond	radicals formed	bond dissociation enthalpy (kJ/mol)
C-H	O=Cc1[c]cc2ccc(CO)cc2n1 + hydrogen atom, [H]	483
C-H	O=Cc1ccc2ccc(CO)[c]c2n1 + hydrogen atom, [H]	482
C-H	O=Cc1ccc2c[c]c(CO)cc2n1 + hydrogen atom, [H]	475
C-H	O=Cc1ccc2[c]cc(CO)cc2n1 + hydrogen atom, [H]	473
C-H	O=Cc1c[c]c2ccc(CO)cc2n1 + hydrogen atom, [H]	471
O-H	[O]Cc1ccc2ccc(C=O)nc2c1 + hydrogen atom, [H]	441
C-C	O=Cc1ccc2cc[c]cc2n1 + [CH2]O	418
C-H	O=[C]c1ccc2ccc(CO)cc2n1 + hydrogen atom, [H]	391
C-C	formyl radical, [CH]=O + OCc1ccc2cc[c]nc2c1	390
C-H	O=Cc1ccc2ccc([CH]O)cc2n1 + hydrogen atom, [H]	343
C-O	[CH2]c1ccc2ccc(C=O)nc2c1 + hydroxyl radical, [OH]	338

**CN(C)c1c[nH]c2cc(C(C)(C)C)ccc12**

bond	radicals formed	bond dissociation enthalpy (kJ/mol)
C-H	CN(C)c1c[nH]c2[c]c(C(C)(C)C)ccc12 + hydrogen atom, [H]	469
C-H	CN(C)c1c[nH]c2cc(C(C)(C)C)c[c]c12 + hydrogen atom, [H]	469
C-H	CN(C)c1c[nH]c2cc(C(C)(C)C)[c]cc12 + hydrogen atom, [H]	467
C-H	CN(C)c1[c][nH]c2cc(C(C)(C)C)ccc12 + hydrogen atom, [H]	459
C-H	[CH2]C(C)(C)c1ccc2c(N(C)C)c[nH]c2c1 + hydrogen atom, [H]	428
C-N	C[N]C + CC(C)(C)c1ccc2[c]c[nH]c2c1	416
C-C	CN(C)c1c[nH]c2c[c]ccc12 + tert-butyl radical, C[C](C)C	412
C-H	[CH2]N(C)c1c[nH]c2cc(C(C)(C)C)ccc12 + hydrogen atom, [H]	384
N-H	CN(C)C1=C[N]c2cc(C(C)(C)C)ccc21 + hydrogen atom, [H]	336
C-C	C[C](C)c1ccc2c(N(C)C)c[nH]c2c1 + methyl radical, [CH3]	316
C-N	methyl radical, [CH3] + C[N]c1c[nH]c2cc(C(C)(C)C)ccc12	270